Computed conformers (isolated molecules, atoms numbered as in the SMILES, hydrogens last, machine-learned potential, ±0.4 kJ/mol)

C#C[C@@H]1C[C@H](O)CC[C@@H]1C=O

| conformer | shape | ΔE (kJ/mol) |
| --- | --- | --- |
| 1 | C4-C5-O6-H17 -47°; C8-C9-C10-O11 11°; C2 on C3 axial; O6 on C5 axial; C10 on C9 equatorial | 0.00 |
| 2 | C4-C5-O6-H17 -174°; C8-C9-C10-O11 12°; C2 on C3 equatorial; O6 on C5 equatorial; C10 on C9 axial | 0.51 |
| 3 | C4-C5-O6-H17 59°; C8-C9-C10-O11 14°; C2 on C3 equatorial; O6 on C5 equatorial; C10 on C9 axial | 1.32 |
| 4 | C4-C5-O6-H17 -42°; C8-C9-C10-O11 129°; C2 on C3 axial; O6 on C5 axial; C10 on C9 equatorial | 1.93 |
| 5 | C4-C5-O6-H17 53°; C8-C9-C10-O11 -114°; C2 on C3 equatorial; O6 on C5 equatorial; C10 on C9 axial | 6.54 |

C#C[C@@H]1C[C@H](O)CC[C@H]1C=O

| conformer | shape | ΔE (kJ/mol) |
| --- | --- | --- |
| 1 | C4-C5-O6-H17 -37°; C8-C9-C10-O11 131°; C2 on C3 axial; O6 on C5 axial; C10 on C9 axial | 0.00 |
| 2 | C4-C5-O6-H17 -177°; C8-C9-C10-O11 3°; C2 on C3 equatorial; O6 on C5 equatorial; C10 on C9 equatorial | 1.83 |
| 3 | C4-C5-O6-H17 60°; C8-C9-C10-O11 1°; C2 on C3 equatorial; O6 on C5 equatorial; C10 on C9 equatorial | 2.09 |
| 4 | C4-C5-O6-H17 58°; C8-C9-C10-O11 -96°; C2 on C3 equatorial; O6 on C5 equatorial; C10 on C9 equatorial | 4.04 |
| 5 | C4-C5-O6-H17 -45°; C8-C9-C10-O11 -11°; C2 on C3 axial; O6 on C5 axial; C10 on C9 axial | 5.08 |

C#C[C@@H]1C[C@H](OC(=O)c2nnns2)C[C@@H](C(=O)O)CO1

| conformer | shape | ΔE (kJ/mol) |
| --- | --- | --- |
| 1 | C4-C5-O6-C7 79°; C5-O6-C7-O8 -1°; O6-C7-C9-N10 3°; C14-C15-C16-O17 3°; C15-C16-O18-H29 -179° | 0.00 |
| 2 | C4-C5-O6-C7 79°; C5-O6-C7-O8 -1°; O6-C7-C9-N10 2°; C14-C15-C16-O17 -174°; C15-C16-O18-H29 179° | 6.33 |
| 3 | C4-C5-O6-C7 79°; C5-O6-C7-O8 -1°; O6-C7-C9-N10 -179°; C14-C15-C16-O17 -176°; C15-C16-O18-H29 180° | 9.95 |
| 4 | C4-C5-O6-C7 83°; C5-O6-C7-O8 0°; O6-C7-C9-N10 5°; C14-C15-C16-O17 10°; C15-C16-O18-H29 -178° | 10.53 |

C#C[C@@H]1C[C@@H](OC)[C@@](Br)(SC)S1

| conformer | shape | ΔE (kJ/mol) |
| --- | --- | --- |
| 1 | C4-C5-O6-C7 -166°; C5-C8-S10-C11 171° | 0.00 |
| 2 | C4-C5-O6-C7 -140°; C5-C8-S10-C11 75° | 0.33 |
| 3 | C4-C5-O6-C7 -86°; C5-C8-S10-C11 74° | 2.57 |
| 4 | C4-C5-O6-C7 -82°; C5-C8-S10-C11 -58° | 3.78 |
| 5 | C4-C5-O6-C7 -160°; C5-C8-S10-C11 60° | 3.96 |

C#C[C@@H]1C[C@@H](OC)[C@](Br)(SC)S1

| conformer | shape | ΔE (kJ/mol) |
| --- | --- | --- |
| 1 | C4-C5-O6-C7 -167°; C5-C8-S10-C11 -59° | 0.00 |
| 2 | C4-C5-O6-C7 -168°; C5-C8-S10-C11 -172° | 0.92 |
| 3 | C4-C5-O6-C7 -90°; C5-C8-S10-C11 71° | 3.41 |
| 4 | C4-C5-O6-C7 -91°; C5-C8-S10-C11 -170° | 4.50 |
| 5 | C4-C5-O6-C7 -80°; C5-C8-S10-C11 -58° | 4.61 |

C#C[C@@H]1C[C@H](OC)[C@@](Br)(SC)S1

| conformer | shape | ΔE (kJ/mol) |
| --- | --- | --- |
| 1 | C4-C5-O6-C7 169°; C5-C8-S10-C11 172° | 0.00 |
| 2 | C4-C5-O6-C7 77°; C5-C8-S10-C11 -76° | 1.14 |
| 3 | C4-C5-O6-C7 167°; C5-C8-S10-C11 59° | 1.89 |
| 4 | C4-C5-O6-C7 81°; C5-C8-S10-C11 170° | 4.36 |
| 5 | C4-C5-O6-C7 76°; C5-C8-S10-C11 56° | 6.35 |